**Geometry of C#CCC(C)(C)[C@@H]1CO[C@H](N(C)c2nccs2)[C@H](N)C1, C15H23N3OS (computed, isolated molecules, Å, at the energy minimum)**

43
C#CCC(C)(C)[C@@H]1CO[C@H](N(C)c2nccs2)[C@H](N)C1
H 0.9446 -1.3785 -1.0495
H 2.8951 3.2133 -1.5254
N 3.5406 -0.5976 -0.4821
H 5.1094 -2.0027 -0.2678
C 4.8283 -1.0425 -0.6708
H -3.6353 1.1573 0.2027
H -0.5533 -0.9150 1.0919
C -1.0352 -0.5264 -0.9486
C 0.4499 -0.4389 -1.2986
H -2.8246 -2.4998 0.0365
H 2.2291 2.2670 -2.8687
C -2.8636 -2.1065 1.0510
C 1.0900 0.6539 -0.4017
H 1.5595 -0.2504 -3.0059
C -0.8241 1.1913 0.8111
H -4.7252 -0.1450 0.6695
C -2.6513 -0.5935 1.0684
C 3.3939 0.5823 -1.0288
H 6.6879 -0.3851 -1.6390
H -0.1636 -1.4251 4.8042
H 1.4330 0.1928 0.5296
C 2.1245 2.4924 -1.8034
S 4.8140 1.2017 -1.8388
C -1.7776 -0.6157 3.4328
H -2.1040 -2.6121 1.6472
H -1.5694 0.2309 -1.5286
N 2.2477 1.3045 -0.9853
C -1.2388 -0.2637 0.5402
O 0.1434 1.6600 -0.1276
H -0.4227 1.2954 1.8233
H -1.4193 -1.4975 -1.2551
H -1.6698 1.8683 0.6986
C -3.7470 0.0732 0.2386
N 0.5853 -0.2452 -2.7320
C -0.9166 -1.0472 4.1583
H -3.7439 -0.3014 -0.7840
H -3.7839 -0.3937 2.8911
C -2.7987 -0.0970 2.5244
H -2.7741 0.9944 2.5518
H 0.1939 0.6474 -3.0067
H 1.1551 2.9393 -1.6186
H -3.8419 -2.3551 1.4658
C 5.6585 -0.2298 -1.3703

Rotational constants (GHz): 0.647, 0.159, 0.149